Bond dissociation enthalpies (calculated, isolated molecules, 298.15 K, ±0.02 eV)

COc1cccc(NCC(C)=O)c1:

{"bond": "C-H", "radicals_formed": "COc1cc[c]c(NCC(C)=O)c1 + hydrogen atom, [H]", "bond_dissociation_enthalpy_ev": 4.943}
{"bond": "C-H", "radicals_formed": "COc1[c]ccc(NCC(C)=O)c1 + hydrogen atom, [H]", "bond_dissociation_enthalpy_ev": 4.930}
{"bond": "C-H", "radicals_formed": "COc1[c]c(NCC(C)=O)ccc1 + hydrogen atom, [H]", "bond_dissociation_enthalpy_ev": 4.914}
{"bond": "C-H", "radicals_formed": "COc1c[c]cc(NCC(C)=O)c1 + hydrogen atom, [H]", "bond_dissociation_enthalpy_ev": 4.868}
{"bond": "C-O", "radicals_formed": "methoxy radical, C[O] + CC(=O)CNc1c[c]ccc1", "bond_dissociation_enthalpy_ev": 4.420}
{"bond": "C-N", "radicals_formed": "COc1c[c]ccc1 + CC(=O)C[NH]", "bond_dissociation_enthalpy_ev": 4.404}
{"bond": "C-H", "radicals_formed": "[CH2]Oc1cccc(NCC(C)=O)c1 + hydrogen atom, [H]", "bond_dissociation_enthalpy_ev": 4.228}
{"bond": "C-H", "radicals_formed": "[CH2]C(=O)CNc1cccc(OC)c1 + hydrogen atom, [H]", "bond_dissociation_enthalpy_ev": 4.172}
{"bond": "N-H", "radicals_formed": "COc1cccc([N]CC(C)=O)c1 + hydrogen atom, [H]", "bond_dissociation_enthalpy_ev": 3.886}
{"bond": "C-C", "radicals_formed": "COc1cccc(NC[C]=O)c1 + methyl radical, [CH3]", "bond_dissociation_enthalpy_ev": 3.778}
{"bond": "C-C", "radicals_formed": "[CH2]Nc1cccc(OC)c1 + acetyl radical, C[C]=O", "bond_dissociation_enthalpy_ev": 3.292}
{"bond": "C-H", "radicals_formed": "COc1cccc(N[CH]C(C)=O)c1 + hydrogen atom, [H]", "bond_dissociation_enthalpy_ev": 3.288}
{"bond": "C-N", "radicals_formed": "COc1cccc([NH])c1 + [CH2]C(C)=O", "bond_dissociation_enthalpy_ev": 2.961}
{"bond": "C-O", "radicals_formed": "methyl radical, [CH3] + CC(=O)CNc1cccc([O])c1", "bond_dissociation_enthalpy_ev": 2.754}

C=Cc1cc(C#N)cc(O)n1:

{"bond": "C-C", "radicals_formed": "C=Cc1c[c]cc(O)n1 + [C]#N", "bond_dissociation_enthalpy_ev": 5.698}
{"bond": "C-H", "radicals_formed": "C=Cc1cc(C#N)[c]c(O)n1 + hydrogen atom, [H]", "bond_dissociation_enthalpy_ev": 5.077}
{"bond": "C-H", "radicals_formed": "C=Cc1[c]c(C#N)cc(O)n1 + hydrogen atom, [H]", "bond_dissociation_enthalpy_ev": 5.047}
{"bond": "C-O", "radicals_formed": "C=Cc1cc(C#N)c[c]n1 + hydroxyl radical, [OH]", "bond_dissociation_enthalpy_ev": 4.993}
{"bond": "C-C", "radicals_formed": "vinyl radical, [CH]=C + N#Cc1c[c]nc(O)c1", "bond_dissociation_enthalpy_ev": 4.977}
{"bond": "C-H", "radicals_formed": "[CH]=Cc1cc(C#N)cc(O)n1 + hydrogen atom, [H]", "bond_dissociation_enthalpy_ev": 4.853}
{"bond": "C-H", "radicals_formed": "C=[C]c1cc(C#N)cc(O)n1 + hydrogen atom, [H]", "bond_dissociation_enthalpy_ev": 4.592}
{"bond": "O-H", "radicals_formed": "C=Cc1cc(C#N)cc([O])n1 + hydrogen atom, [H]", "bond_dissociation_enthalpy_ev": 4.292}

[SiH3]C1CCC1c1cccs1:

{"bond": "C-H", "radicals_formed": "[SiH3]C1CCC1c1cc[c]s1 + hydrogen atom, [H]", "bond_dissociation_enthalpy_ev": 5.095}
{"bond": "C-H", "radicals_formed": "[SiH3]C1CCC1c1[c]ccs1 + hydrogen atom, [H]", "bond_dissociation_enthalpy_ev": 5.004}
{"bond": "C-H", "radicals_formed": "[SiH3]C1CCC1c1c[c]cs1 + hydrogen atom, [H]", "bond_dissociation_enthalpy_ev": 4.999}
{"bond": "C-C", "radicals_formed": "[SiH3]C1[CH]CC1 + [c]1cccs1", "bond_dissociation_enthalpy_ev": 4.691}
{"bond": "C-H", "radicals_formed": "[SiH3]C1C[CH]C1c1cccs1 + hydrogen atom, [H]", "bond_dissociation_enthalpy_ev": 4.355}
{"bond": "C-H", "radicals_formed": "[SiH3]C1[CH]CC1c1cccs1 + hydrogen atom, [H]", "bond_dissociation_enthalpy_ev": 4.301}
{"bond": "C-H", "radicals_formed": "[SiH3][C]1CCC1c1cccs1 + hydrogen atom, [H]", "bond_dissociation_enthalpy_ev": 4.133}
{"bond": "Si-H", "radicals_formed": "[SiH2]C1CCC1c1cccs1 + hydrogen atom, [H]", "bond_dissociation_enthalpy_ev": 3.983}
{"bond": "C-Si", "radicals_formed": "[SiH3] + [CH]1CCC1c1cccs1", "bond_dissociation_enthalpy_ev": 3.711}
{"bond": "C-H", "radicals_formed": "[SiH3]C1CC[C]1c1cccs1 + hydrogen atom, [H]", "bond_dissociation_enthalpy_ev": 3.598}